Conformers (computed, gas phase, atoms numbered as in the SMILES, hydrogens last, ±0.004 eV):

CS(=O)(=O)COC(=O)CC(N)=O:

conformer: shape | relative energy (eV)
1: C1-S2-C5-O6 103°; S2-C5-O6-C7 -79°; C5-O6-C7-O8 -1°; O6-C7-C9-C10 -86°; C7-C9-C10-N11 19°; hydrogen bond N11-H···O3 1.99 Å | 0.000
2: C1-S2-C5-O6 63°; S2-C5-O6-C7 98°; C5-O6-C7-O8 7°; O6-C7-C9-C10 80°; C7-C9-C10-N11 3°; hydrogen bond N11-H···O4 2.02 Å | 0.019
3: C1-S2-C5-O6 -61°; S2-C5-O6-C7 -97°; C5-O6-C7-O8 -7°; O6-C7-C9-C10 -79°; C7-C9-C10-N11 -6°; hydrogen bond N11-H···O3 2.03 Å | 0.019
4: C1-S2-C5-O6 64°; S2-C5-O6-C7 -102°; C5-O6-C7-O8 -3°; O6-C7-C9-C10 -78°; C7-C9-C10-N11 162° | 0.074
5: C1-S2-C5-O6 -64°; S2-C5-O6-C7 -99°; C5-O6-C7-O8 -7°; O6-C7-C9-C10 -158°; C7-C9-C10-N11 -22°; hydrogen bond N11-H···O8 2.00 Å | 0.079

N#CCC(=O)/C=C/CBr:

1: C2-C3-C4-O5 -120°; C3-C4-C6-C7 2°; C6-C7-C8-Br9 -115° | 0.000
2: C2-C3-C4-O5 140°; C3-C4-C6-C7 -177°; C6-C7-C8-Br9 -117° | 0.008
3: C2-C3-C4-O5 -150°; C3-C4-C6-C7 178°; C6-C7-C8-Br9 -116° | 0.017
4: C2-C3-C4-O5 -120°; C3-C4-C6-C7 4°; C6-C7-C8-Br9 117° | 0.033
5: C2-C3-C4-O5 0°; C3-C4-C6-C7 -2°; C6-C7-C8-Br9 -117° | 0.050

C=Cc1cc(C(C)C)c(S(C)(=O)=O)o1:

1: C1-C2-C3-C4 -177°; C4-C5-C6-C7 85°; C5-C9-S10-C11 -107° | 0.000
2: C1-C2-C3-C4 2°; C4-C5-C6-C7 92°; C5-C9-S10-C11 -111° | 0.052
3: C1-C2-C3-C4 -178°; C4-C5-C6-C7 -121°; C5-C9-S10-C11 -102° | 0.065
4: C1-C2-C3-C4 -179°; C4-C5-C6-C7 -61°; C5-C9-S10-C11 180° | 0.108